**Conformers, computed (isolated molecules, atoms numbered as in the SMILES, hydrogens last, ±0.1 kcal/mol)**

OCc1onc(C(F)(F)F)c1OC(F)(F)F

conformer: shape | ΔE (kcal/mol)
1: H17-O1-C2-C3 -69°; O1-C2-C3-O4 -78°; N5-C6-C7-F8 120°; C6-C11-O12-C13 104°; C11-O12-C13-F14 -55° | 0.00
2: H17-O1-C2-C3 -66°; O1-C2-C3-O4 62°; N5-C6-C7-F8 96°; C6-C11-O12-C13 95°; C11-O12-C13-F14 -179° | 0.35
3: H17-O1-C2-C3 66°; O1-C2-C3-O4 -141°; N5-C6-C7-F8 2°; C6-C11-O12-C13 -107°; C11-O12-C13-F14 -59° | 1.38
4: H17-O1-C2-C3 -174°; O1-C2-C3-O4 68°; N5-C6-C7-F8 -149°; C6-C11-O12-C13 91°; C11-O12-C13-F14 -178° | 1.61
5: H17-O1-C2-C3 -156°; O1-C2-C3-O4 -138°; N5-C6-C7-F8 -122°; C6-C11-O12-C13 -107°; C11-O12-C13-F14 -179° | 1.94

OCc1onnc1[C@H](CO)B(O)O

1: H14-O1-C2-C3 69°; O1-C2-C3-O4 -80°; N6-C7-C8-C9 106°; C7-C8-C9-O10 68°; C8-C9-O10-H20 -79°; hydrogen bond O10-H···O1 2.12 Å; hydrogen bond O13-H···N6 1.95 Å | 0.00
2: H14-O1-C2-C3 173°; O1-C2-C3-O4 -96°; N6-C7-C8-C9 99°; C7-C8-C9-O10 -69°; C8-C9-O10-H20 174°; hydrogen bond O13-H···N6 1.99 Å | 3.79
3: H14-O1-C2-C3 -58°; O1-C2-C3-O4 -66°; N6-C7-C8-C9 35°; C7-C8-C9-O10 -74°; C8-C9-O10-H20 64°; hydrogen bond O10-H···N6 2.15 Å | 6.79
4: H14-O1-C2-C3 -173°; O1-C2-C3-O4 171°; N6-C7-C8-C9 97°; C7-C8-C9-O10 56°; C8-C9-O10-H20 39°; hydrogen bond O10-H···O1 2.05 Å | 7.59

OCn1cc(C(F)(F)F)nn1

1: H12-O1-C2-N3 -71°; O1-C2-N3-C4 -82°; C4-C5-C6-F7 -6° | 0.00
2: H12-O1-C2-N3 -178°; O1-C2-N3-C4 1°; C4-C5-C6-F7 -120° | 4.04

OCn1cc2ccccc2c1

1: H12-O1-C2-N3 59°; O1-C2-N3-C4 -104° | 0.00
2: H12-O1-C2-N3 179°; O1-C2-N3-C4 -88° | 2.53

OCn1ccnc1F

1: H9-O1-C2-N3 70°; O1-C2-N3-C4 77° | 0.00
2: H9-O1-C2-N3 170°; O1-C2-N3-C4 81° | 2.23

OCn1cnc(C#CBr)n1

1: H11-O1-C2-N3 -65°; O1-C2-N3-C4 -97° | 0.00
2: H11-O1-C2-N3 -180°; O1-C2-N3-C4 0° | 4.15